**Electron affinities of radicals (calculated, isolated molecules, 298.15 K, ±0.02 eV)**

radical	anion	electron affinity (eV)
[CH2]C(=O)COC(=O)COC(C)=O	[CH2-]C(=O)COC(=O)COC(C)=O	2.264
CC(=O)[CH]OC(=O)COC(C)=O	CC(=O)[CH-]OC(=O)COC(C)=O	2.265
[CH2]C(=O)OCC(=O)OCC(C)=O	[CH2-]C(=O)OCC(=O)OCC(C)=O	2.374
[CH2]C(=O)COC(=O)CS	[CH2-]C(=O)COC(=O)CS	2.332
CC(=O)[CH]OC(=O)CS	CC(=O)[CH-]OC(=O)CS	2.107
CC(=O)COC(=O)[CH]S	CC(=O)COC(=O)[CH-]S	2.084
CC(=O)COC(=O)C[S]	CC(=O)COC(=O)C[S-]	2.744